# Bond dissociation enthalpies of NCCNS(=O)(=O)Cc1ccccc1, calculated (gas phase, 298.15 K, ±0.6 kcal/mol)

| bond | radicals formed | bond dissociation enthalpy (kcal/mol) |
| --- | --- | --- |
| C-S | NCCN[S](=O)=O + [CH2]c1ccccc1 | 63.4 |
| N-S | [NH]CCN + O=[S](=O)Cc1ccccc1 | 76.8 |
| C-C | [CH2]N + [CH2]NS(=O)(=O)Cc1ccccc1 | 81.7 |
| C-N | [NH2] + [CH2]CNS(=O)(=O)Cc1ccccc1 | 88.5 |
| C-H | NCCNS(=O)(=O)[CH]c1ccccc1 + [H] | 92.2 |
| C-N | [CH2]CN + [NH]S(=O)(=O)Cc1ccccc1 | 92.7 |
| C-H | NC[CH]NS(=O)(=O)Cc1ccccc1 + [H] | 93.7 |
| C-H | N[CH]CNS(=O)(=O)Cc1ccccc1 + [H] | 93.7 |
| N-H | [NH]CCNS(=O)(=O)Cc1ccccc1 + [H] | 100.7 |
| N-H | NCC[N]S(=O)(=O)Cc1ccccc1 + [H] | 103.1 |
| C-C | [CH2]S(=O)(=O)NCCN + [c]1ccccc1 | 106.7 |
| C-H | NCCNS(=O)(=O)Cc1c[c]ccc1 + [H] | 112.9 |
| C-H | NCCNS(=O)(=O)Cc1cc[c]cc1 + [H] | 112.9 |
| C-H | NCCNS(=O)(=O)Cc1[c]cccc1 + [H] | 113.7 |